# Weakest bonds of unstable molecules (computed, isolated molecules, 298.15 K, machine-learned potential, ±0.4 kcal/mol)

molecule: weakest bond | bond dissociation enthalpy (kcal/mol)
CCN[N+](=O)[O-]: N-N | 50.9